Reaction enthalpies from bond strengths, calculated (isolated molecules, 298.15 K, bond dissociation enthalpies in kcal/mol, ±0.5 kcal/mol):

O=CNC(B(O)O)C(=O)O + [H][H] → O=C(O)CB(O)O + NC=O: ΔH -14.1 kcal/mol
  broken: C-N in O=CNC(B(O)O)C(=O)O 91.7, H-H in [H][H] 104.1
  formed: C-H in O=C(O)CB(O)O 96.5, N-H in NC=O 113.4